Computed tautomeric equilibria (gas phase, 298.15 K, from a machine-learned potential, ±2 kJ/mol):

| tautomer A | tautomer B | ΔH (A to B) (kJ/mol) | ΔG (A to B) (kJ/mol) |
| --- | --- | --- | --- |
| CCc1cc(S)oc1NC(C)=O | CCC1=C(NC(C)=O)OC(=S)C1 | 12.7 | 14.8 |
| CCc1cc(S)oc1NC(C)=O | C=C(O)N=C1OC(=S)CC1CC | 80.8 | 87.7 |
| CCc1cc(S)oc1NC(C)=O | C=C(O)NC1=C(CC)CC(=S)O1 | 109.3 | 112.4 |
| CCc1cc(S)oc1NC(C)=O | C=C(O)Nc1oc(S)cc1CC | 95.3 | 96.3 |
| CC(=O)C1COC(S)C1 | CC(O)=C1COC(S)C1 | 42.9 | 42.5 |
| CC(=O)C1COC(S)C1 | C=C(O)C1COC(S)C1 | 52.2 | 53.7 |
| NC(=O)CNC(=O)c1cccc(C(N)=O)c1 | N=C(O)c1cccc(C(=O)NCC(N)=O)c1 | 48.7 | 50.0 |
| NC(=O)CNC(=O)c1cccc(C(N)=O)c1 | NC(=O)CN=C(O)c1cccc(C(N)=O)c1 | 45.3 | 47.0 |
| NC(=O)CNC(=O)c1cccc(C(N)=O)c1 | NC(=O)c1cccc(C(=O)NC=C(N)O)c1 | 96.5 | 94.2 |
| NC(=O)CNC(=O)c1cccc(C(N)=O)c1 | N=C(O)CN=C(O)c1cccc(C(N)=O)c1 | 109.1 | 111.5 |